## Isomers (calculated, isolated molecules, 298.15 K)

### C7H17BN2O3 (±0.02 eV)

isomer,relative enthalpy (eV)
NC[C@@H](N)C1(B(O)OCCO)CC1,0.000
C[C@@H]1C[C@H](NO)N(C)C[C@@H]1B(O)O,0.082

### C6H10ClN (±0.016 eV)

isomer,relative enthalpy (eV)
C=C(C)C(=N)CCCl,0.000
C=CCCC(=N)CCl,0.278
C=CC/C(CCl)=N\C,0.544
Cl/C=N\CC1CCC1,0.617
C=C(/C=C/Cl)N(C)C,0.826
NC/C=C(\Cl)C1CC1,0.831
NCC=C=CCCCl,1.041
Cl[N@@]1C[C@@H]1C1CCC1,2.181

### C8H10O3S (±0.01 eV)

isomer,relative enthalpy (eV)
CC#C[C@@H]1COC(=O)[C@H]1[S@@](C)=O,0.000
CC#C[C@@H]1COC(=O)[C@@H]1[S@](C)=O,0.012
CC#C[C@@H]1COC(=O)[C@H]1[S@](C)=O,0.013
CC#C[C@@H]1COC(=O)[C@@H]1[S@@](C)=O,0.068

### C8H13O2P (±0.009 eV)

isomer,relative enthalpy (eV)
CP(C)[C@@H](C=O)/C=C/[C@H]1CO1,0.000
CP(C)[C@@H](C=O)/C=C\[C@H]1CO1,0.036
CP(C)[C@@H](C=O)/C=C/[C@@H]1CO1,0.043
CP(C)[C@@H](C=O)/C=C\[C@@H]1CO1,0.045